**Conformers (calculated, isolated molecules, atoms numbered as in the SMILES, hydrogens last, ±0.4 kJ/mol)**

CN[C@@H]1CS[C@H]2CCC[C@@H]2C1

conformer: shape | ΔE (kJ/mol)
1: C1-N2-C3-C4 -75°; N2 on C3 equatorial; C7 on C6 equatorial; C9 on C10 equatorial | 0.0
2: C1-N2-C3-C4 -168°; N2 on C3 equatorial; C7 on C6 equatorial; C9 on C10 equatorial | 2.0
3: C1-N2-C3-C4 58°; N2 on C3 equatorial; C7 on C6 equatorial; C9 on C10 equatorial | 7.9
4: C1-N2-C3-C4 -60° | 21.5

CN[C@@H]1CS[C@H]2CCC[C@H]2C1

1: C1-N2-C3-C4 -76°; N2 on C3 equatorial; C7 on C6 equatorial; C9 on C10 axial | 0.0
2: C1-N2-C3-C4 -165°; N2 on C3 equatorial; C7 on C6 equatorial; C9 on C10 axial | 3.8
3: C1-N2-C3-C4 56°; N2 on C3 equatorial; C7 on C6 equatorial; C9 on C10 axial | 8.5
4: C1-N2-C3-C4 -160° | 14.2
5: C1-N2-C3-C4 -80° | 16.6

CN[C@@H]1CS[C@@H]2CCO[C@@H](S(C)(=O)=O)[C@@H]2C1

1: C1-N2-C3-C4 -74°; O9-C10-S11-C12 -50°; N2 on C3 equatorial; C7 on C6 axial; C10 on C15 equatorial; S5 on C6 equatorial; S11 on C10 axial; C16 on C15 axial | 0.0
2: C1-N2-C3-C4 -177°; O9-C10-S11-C12 -49° | 19.8
3: C1-N2-C3-C4 -165°; O9-C10-S11-C12 -42° | 21.9
4: C1-N2-C3-C4 -65°; O9-C10-S11-C12 -49° | 22.0
5: C1-N2-C3-C4 -69°; O9-C10-S11-C12 -41° | 23.2

CN[C@@H]1CS[C@@H]2CCO[C@H](S(C)(=O)=O)[C@@H]2C1

1: C1-N2-C3-C4 -78°; O9-C10-S11-C12 64°; N2 on C3 equatorial; C7 on C6 axial; C10 on C15 equatorial; S5 on C6 equatorial; S11 on C10 equatorial; C16 on C15 axial | 0.0
2: C1-N2-C3-C4 -166°; O9-C10-S11-C12 64°; N2 on C3 equatorial; C7 on C6 axial; C10 on C15 equatorial; S5 on C6 equatorial; S11 on C10 equatorial; C16 on C15 axial | 3.2
3: C1-N2-C3-C4 64°; O9-C10-S11-C12 65°; N2 on C3 equatorial; C7 on C6 axial; C10 on C15 equatorial; S5 on C6 equatorial; S11 on C10 equatorial; C16 on C15 axial | 10.7
4: C1-N2-C3-C4 55°; O9-C10-S11-C12 -37°; N2 on C3 equatorial; C7 on C6 axial; C10 on C15 equatorial; S5 on C6 equatorial; S11 on C10 equatorial; C16 on C15 axial | 12.0
5: C1-N2-C3-C4 -170°; O9-C10-S11-C12 59° | 15.5

CN[C@@H]1CS[C@H]2CCO[C@H](S(C)(=O)=O)[C@@H]2C1

1: C1-N2-C3-C4 -78°; O9-C10-S11-C12 40°; N2 on C3 equatorial; C7 on C6 equatorial; C10 on C15 equatorial; S5 on C6 equatorial; S11 on C10 axial; C16 on C15 equatorial | 0.0
2: C1-N2-C3-C4 -165°; O9-C10-S11-C12 40°; N2 on C3 equatorial; C7 on C6 equatorial; C10 on C15 equatorial; S5 on C6 equatorial; S11 on C10 axial; C16 on C15 equatorial | 1.2
3: C1-N2-C3-C4 -72°; O9-C10-S11-C12 141°; N2 on C3 equatorial; C7 on C6 equatorial; C10 on C15 equatorial; S5 on C6 equatorial; S11 on C10 axial; C16 on C15 equatorial | 16.0
4: C1-N2-C3-C4 -167°; O9-C10-S11-C12 139°; N2 on C3 equatorial; C7 on C6 equatorial; C10 on C15 equatorial; S5 on C6 equatorial; S11 on C10 axial; C16 on C15 equatorial | 17.9
5: C1-N2-C3-C4 -77°; O9-C10-S11-C12 -90°; N2 on C3 equatorial; C7 on C6 equatorial; C10 on C15 equatorial; S5 on C6 equatorial; S11 on C10 axial; C16 on C15 equatorial | 25.0

CN[C@@H]1CS[C@@H]2CN(C(=O)Cc3cnoc3)CC[C@@]12/C=N/O

1: C1-N2-C3-C4 -61°; C7-N8-C9-O10 165°; N8-C9-C11-C12 83°; C9-C11-C12-C13 -131°; C18-C19-C20-N21 28° | 0.0
2: C1-N2-C3-C4 -60°; C7-N8-C9-O10 -6°; N8-C9-C11-C12 167°; C9-C11-C12-C13 51°; C18-C19-C20-N21 28° | 3.3
3: C1-N2-C3-C4 -60°; C7-N8-C9-O10 -173°; N8-C9-C11-C12 -78°; C9-C11-C12-C13 -46°; C18-C19-C20-N21 29° | 3.3
4: C1-N2-C3-C4 -61°; C7-N8-C9-O10 -4°; N8-C9-C11-C12 167°; C9-C11-C12-C13 51°; C18-C19-C20-N21 27° | 3.5
5: C1-N2-C3-C4 -152°; C7-N8-C9-O10 165°; N8-C9-C11-C12 -175°; C9-C11-C12-C13 -180°; C18-C19-C20-N21 39° | 5.2